**Tautomers (computed, isolated molecules, 298.15 K, ±0.4 kcal/mol)**

tautomer A: tautomer B | ΔH (A to B) (kcal/mol) | ΔG (A to B) (kcal/mol) | B at equilibrium (%)
O=CCC=NCS: OC=CC=NCS | -4.5 | -3.2 | >99
O=CCC=NCS: O=CC=CNCS | -7.4 | -6.8 | >99
O=CCC=NC[N+](=O)[O-]: O=CCC=NC=[N+]([O-])O | 7.6 | 8.4 | <1
O=CCC=NC[N+](=O)[O-]: O=[N+]([O-])CN=CC=CO | -4.6 | -3.3 | >99
O=CCC=NC[N+](=O)[O-]: O=CC=CNC[N+](=O)[O-] | -6.8 | -6.0 | >99
O=CCC=NC[N+](=O)[O-]: [O-][N+](O)=CN=CC=CO | 8.4 | 9.7 | <1
O=CCN=CCBr: OC=CN=CCBr | -0.7 | 0.2 | 42
O=CCN=CCC1CC1: OC=CN=CCC1CC1 | -0.2 | 0.6 | 25